Conformers (computed, isolated molecules, atoms numbered as in the SMILES, hydrogens last, machine-learned potential, ±0.4 kJ/mol):

**CC(=O)C[C@@H]1C=C[C@H](OC(C)=O)C=C1**

conformer: shape | energy above the lowest (kJ/mol)
- 1: C1-C2-C4-C5 167°; C2-C4-C5-C6 -66°; C7-C8-O9-C10 158°; C8-O9-C10-C11 179° | 0.00
- 2: C1-C2-C4-C5 168°; C2-C4-C5-C6 -67°; C7-C8-O9-C10 80°; C8-O9-C10-C11 -179° | 0.34
- 3: C1-C2-C4-C5 -167°; C2-C4-C5-C6 -170°; C7-C8-O9-C10 -65°; C8-O9-C10-C11 -180° | 5.64
- 4: C1-C2-C4-C5 -66°; C2-C4-C5-C6 77°; C7-C8-O9-C10 158°; C8-O9-C10-C11 178° | 6.23

**CCc1c(NN)ccnc1N**

- 1: C1-C2-C3-C4 84°; C3-C4-N5-N6 160°; C4-N5-N6-H18 -36°; N9-C10-N11-H22 -15° | 0.00
- 2: C1-C2-C3-C4 -89°; C3-C4-N5-N6 167°; C4-N5-N6-H18 147°; N9-C10-N11-H22 15° | 5.97
- 3: C1-C2-C3-C4 -103°; C3-C4-N5-N6 62°; C4-N5-N6-H18 -91°; N9-C10-N11-H22 15° | 12.80
- 4: C1-C2-C3-C4 -91°; C3-C4-N5-N6 -61°; C4-N5-N6-H18 -83°; N9-C10-N11-H22 150° | 18.21